Conformers, calculated (gas phase, atoms numbered as in the SMILES, hydrogens last, machine-learned potential, ±0.4 kJ/mol)

S/C=N\CCCl

conformer	shape	ΔE (kJ/mol)
1	H7-S1-C2-N3 180°; C2-N3-C4-C5 180°; N3-C4-C5-Cl6 180°	0.0
2	H7-S1-C2-N3 -1°; C2-N3-C4-C5 -177°; N3-C4-C5-Cl6 179°	2.6
3	H7-S1-C2-N3 -177°; C2-N3-C4-C5 159°; N3-C4-C5-Cl6 -70°	2.8
4	H7-S1-C2-N3 -176°; C2-N3-C4-C5 -118°; N3-C4-C5-Cl6 68°	3.0
5	H7-S1-C2-N3 -3°; C2-N3-C4-C5 -170°; N3-C4-C5-Cl6 70°	7.1

CCc1cc(OC(C)=O)no1

conformer	shape	ΔE (kJ/mol)
1	C1-C2-C3-C4 1°; C4-C5-O6-C7 -21°; C5-O6-C7-C8 -179°	0.0
2	C1-C2-C3-C4 -108°; C4-C5-O6-C7 -9°; C5-O6-C7-C8 180°	0.9
3	C1-C2-C3-C4 1°; C4-C5-O6-C7 133°; C5-O6-C7-C8 -13°	14.9
4	C1-C2-C3-C4 -115°; C4-C5-O6-C7 130°; C5-O6-C7-C8 -12°	15.6

c1cc(OCc2ncc3c[nH]cc3n2)ccn1

conformer	shape	ΔE (kJ/mol)
1	C2-C3-O4-C5 179°; C3-O4-C5-C6 74°; O4-C5-C6-N7 -176°	0.0
2	C2-C3-O4-C5 -4°; C3-O4-C5-C6 -72°; O4-C5-C6-N7 174°	0.0
3	C2-C3-O4-C5 177°; C3-O4-C5-C6 -69°; O4-C5-C6-N7 -50°	0.3
4	C2-C3-O4-C5 1°; C3-O4-C5-C6 176°; O4-C5-C6-N7 -73°	4.7

FC(F)CCBr

conformer	shape	ΔE (kJ/mol)
1	F1-C2-C4-C5 178°; C2-C4-C5-Br6 66°	0.0
2	F1-C2-C4-C5 58°; C2-C4-C5-Br6 -180°	2.7
3	F1-C2-C4-C5 58°; C2-C4-C5-Br6 85°	11.7

COC(=O)C[C@H](C)Cc1ccccc1

conformer	shape	ΔE (kJ/mol)
1	C1-O2-C3-O4 1°; O2-C3-C5-C6 -165°; C3-C5-C6-C7 -167°; C5-C6-C8-C9 -169°; C6-C8-C9-C10 74°	0.0
2	C1-O2-C3-O4 -1°; O2-C3-C5-C6 160°; C3-C5-C6-C7 -68°; C5-C6-C8-C9 -62°; C6-C8-C9-C10 111°	0.3

COC(=O)C/N=C\CF

conformer	shape	ΔE (kJ/mol)
1	C1-O2-C3-O4 1°; O2-C3-C5-N6 -150°; C3-C5-N6-C7 -71°; N6-C7-C8-F9 -141°	0.0
2	C1-O2-C3-O4 1°; O2-C3-C5-N6 -171°; C3-C5-N6-C7 -62°; N6-C7-C8-F9 -20°	3.8